Distorted molecules: calculated positions (Å) and forces (eV/Å, ±0.009); atoms in the order of the SMILES, hydrogens last

# C=Cc1ccnc([Si](C)(C)C)n1

Energy above the relaxed shape: 1.947 eV

atom  x (Å)   y (Å)   z (Å)   Fx (eV/Å)  Fy (eV/Å)  Fz (eV/Å)
C1    -0.689  3.621   0.881   -1.255     4.671      2.855
C2    -0.597  3.451   -0.409  0.933      0.472      -1.385
C3    -0.250  2.138   -0.896  -1.073     -2.882     -0.863
C4    -0.172  1.874   -2.308  0.132      1.359      2.162
C5    0.060   0.573   -2.697  0.735      1.905      -4.970
N6    0.188   -0.427  -1.920  0.072      -1.579     0.850
C7    0.026   -0.135  -0.652  0.246      -0.599     5.046
Si8   0.276   -1.604  0.597   -0.753     0.806      0.539
C9    0.064   -1.007  2.457   -1.781     5.020      -4.364
C10   -1.069  -2.800  0.115   -0.684     -2.768     1.556
C11   1.966   -2.356  0.396   -0.791     0.383      -0.172
N12   -0.217  1.041   0.029   0.618      1.279      -4.224
H13   -0.617  2.849   1.606   0.118      -0.552     0.262
H14   -0.924  4.748   1.320   0.637      -3.119     -1.163
H15   -0.629  4.307   -1.111  -0.123     -0.781     0.433
H16   -0.218  2.727   -2.997  -0.010     -0.624     0.195
H17   0.275   0.375   -3.805  -0.616     0.293      1.510
H18   0.132   -1.762  3.101   0.418      -2.887     2.782
H19   0.791   -0.146  2.623   -0.788     -1.298     0.048
H20   -1.012  -0.498  2.507   2.185      -1.158     0.044
H21   -2.106  -2.464  0.225   0.263      0.492      0.112
H22   -1.042  -3.220  -0.908  0.438      0.194      0.509
H23   -1.057  -3.730  0.892   0.189      1.832      -1.819
H24   2.063   -2.753  -0.594  0.281      0.126      -0.770
H25   2.006   -3.223  1.020   0.338      -0.360     0.799
H26   2.722   -1.612  0.623   0.270      -0.225     0.031

Bond to hydrogen, length, relaxed length, force on H away from its neighbour:
C1–H13 1.062 1.079 0.588
C1–H14 1.232 1.080 -3.389
C2–H15 1.108 1.083 -0.875
C4–H16 1.097 1.080 -0.607
C5–H17 1.146 1.084 -1.626
C9–H18 0.995 1.091 4.021
C9–H19 1.139 1.090 -1.477
C9–H20 1.191 1.091 -2.466
C10–H21 1.096 1.090 -0.087
C10–H22 1.106 1.090 -0.534
C10–H23 1.212 1.091 -2.570
C11–H24 1.071 1.090 0.690
C11–H25 1.069 1.091 0.771
C11–H26 1.085 1.091 0.040

# C[S@@](=O)c1cccc(/C=C\Oc2ccccc2)c1

Energy above the relaxed shape: 0.784 eV

atom  x (Å)   y (Å)   z (Å)   Fx (eV/Å)  Fy (eV/Å)  Fz (eV/Å)
C1    -2.901  1.690   1.192   -2.376     0.436      -0.208
S2    -2.914  0.399   2.401   -0.910     -1.170     0.027
O3    -4.336  0.158   2.787   0.449      0.360      0.064
C4    -2.542  -0.909  1.223   1.826      -0.258     0.065
C5    -3.460  -1.863  0.866   -2.223     0.694      1.018
C6    -3.144  -2.886  -0.006  0.635      -0.041     -0.033
C7    -1.831  -2.966  -0.502  -2.240     0.122      0.697
C8    -0.881  -2.031  -0.134  0.893      -0.925     -0.561
C9    0.442   -2.239  -0.757  0.632      3.259      1.553
C10   1.498   -1.366  -0.700  -1.829     -2.553     -0.335
O11   1.550   -0.272  0.056   -0.469     0.346      0.598
C12   2.362   0.723   -0.379  0.877      1.622      0.734
C13   2.620   0.965   -1.723  0.191      0.187      -0.903
C14   3.454   2.052   -2.095  -1.816     -1.959     4.832
C15   3.966   2.867   -1.097  0.107      0.327      -1.131
C16   3.670   2.715   0.225   -1.281     -2.921     0.985
C17   2.889   1.578   0.620   0.378      0.912      -1.435
C18   -1.223  -1.050  0.784   -0.472     0.444      -0.348
H19   -3.166  2.620   1.723   0.126      -0.368     -0.360
H20   -1.945  1.740   0.775   1.546      0.218      -0.643
H21   -3.658  1.443   0.395   0.692      0.316      0.879
H22   -4.460  -1.719  1.338   0.696      -0.435     -0.616
H23   -3.909  -3.611  -0.256  0.231      0.003      -0.100
H24   -1.637  -3.770  -1.156  0.591      -0.625     -0.698
H25   0.584   -3.105  -1.319  0.195      -1.196     -0.819
H26   2.383   -1.644  -1.204  1.009      -0.004     -0.518
H27   2.158   0.318   -2.492  0.374      0.504      0.543
H28   3.636   2.208   -3.053  0.910      0.765      -4.112
H29   4.604   3.653   -1.400  0.567      0.809      -0.201
H30   4.112   3.290   0.999   0.234      0.671      0.355
H31   2.679   1.387   1.653   -0.103     -0.116     0.268
H32   -0.478  -0.351  1.061   0.561      0.576      0.403

Bond to hydrogen, length, relaxed length, force on H away from its neighbour:
C1–H19 1.103 1.087 -0.514
C1–H20 1.044 1.088 1.683
C1–H21 1.127 1.088 -1.156
C5–H22 1.115 1.081 -0.941
C6–H23 1.083 1.082 -0.142
C7–H24 1.054 1.082 1.018
C9–H25 1.042 1.083 1.462
C10–H26 1.056 1.083 1.094
C13–H27 1.106 1.080 -0.829
C14–H28 0.988 1.081 4.278
C15–H29 1.057 1.080 1.002
C16–H30 1.061 1.081 0.720
C17–H31 1.071 1.079 0.299
C18–H32 1.058 1.079 0.881

# N#C[C@@](O)(F)CCO

Energy above the relaxed shape: 0.380 eV

atom  x (Å)   y (Å)   z (Å)   Fx (eV/Å)  Fy (eV/Å)  Fz (eV/Å)
N1    1.564   -1.742  -2.663  3.400      -3.776     -3.508
C2    0.956   -1.068  -2.026  -4.041     4.382      4.002
C3    0.137   -0.181  -1.118  0.265      0.039      1.046
O4    0.507   1.110   -1.301  0.654      -0.057     -1.421
F5    -1.196  -0.319  -1.437  -0.141     -0.324     -0.449
C6    0.260   -0.610  0.363   2.916      -1.356     -1.700
C7    -0.604  0.124   1.252   -2.283     -0.149     1.968
O8    -0.253  1.473   1.268   -0.415     2.056      0.240
H9    0.261   1.639   -0.549  -0.265     0.134      0.763
H10   0.053   -1.683  0.376   -0.093     0.136      0.296
H11   1.343   -0.479  0.665   -1.117     -0.146     -0.378
H12   -1.659  -0.008  0.948   0.333      0.084      0.114
H13   -0.507  -0.256  2.283   -0.072     -0.211     -0.370
H14   -0.932  2.006   1.742   0.857      -0.812     -0.601

Bond to hydrogen, length, relaxed length, force on H away from its neighbour:
O4–H9 0.952 0.970 0.746
C6–H10 1.093 1.088 -0.112
C6–H11 1.132 1.089 -1.186
C7–H12 1.106 1.090 -0.359
C7–H13 1.103 1.091 -0.279
O8–H14 0.985 0.959 -1.320